Vibrations of C#Cc1cc([C@H](C)[C@H](N(C)c2ccccc2)C(C)(C)C)n(CN)c1, C21H29N3, computed (isolated molecules, harmonic)

Harmonic vibrations (cm^-1): 22, 35, 40, 56, 82, 85, 106, 120, 126, 130, 158, 166, 192, 211, 213, 228, 241, 251, 265, 278, 287, 291, 301, 318, 345, 354, 373, 384, 395, 406, 417, 423, 435, 462, 491, 498, 523, 538, 560, 578, 586, 625, 635, 653, 659, 692, 706, 710, 743, 761, 769, 784, 817, 827, 830, 869, 879, 889, 912, 945, 950, 961, 975, 976, 979, 992, 1005, 1006, 1022, 1038, 1054, 1057, 1088, 1106, 1114, 1129, 1140, 1148, 1152, 1166, 1176, 1192, 1215, 1226, 1244, 1256, 1266, 1270, 1320, 1327, 1336, 1349, 1358, 1371, 1377, 1382, 1398, 1404, 1405, 1408, 1418, 1430, 1449, 1454, 1468, 1485, 1488, 1489, 1489, 1498, 1505, 1510, 1515, 1517, 1519, 1526, 1532, 1542, 1548, 1600, 1621, 1651, 1675, 2167, 2984, 3024, 3029, 3030, 3040, 3070, 3071, 3091, 3097, 3100, 3103, 3104, 3107, 3108, 3115, 3119, 3140, 3160, 3178, 3181, 3184, 3199, 3209, 3222, 3244, 3252, 3465, 3515, 3601
Zero-point energy: 290.0 kcal/mol
Entropy at 298.15 K (vibrations below 60 cm^-1 counted as 60): 678.9 J/(mol K)
Rotational constants (GHz): 0.331, 0.181, 0.153